## Conformers of C=C(C)[C@@H]1CC[C@H](c2ccc(C#N)cc2)C1, calculated (gas phase, atoms numbered as in the SMILES, hydrogens last, from a machine-learned potential, ±0.4 kJ/mol)

conformer: shape, ΔE (kJ/mol)
- 1: C1-C2-C4-C5 120°; C6-C7-C8-C9 122°, 0.00
- 2: C1-C2-C4-C5 -1°; C6-C7-C8-C9 -52°, 0.85
- 3: C1-C2-C4-C5 -127°; C6-C7-C8-C9 -52°, 1.53
- 4: C1-C2-C4-C5 121°; C6-C7-C8-C9 -132°, 2.90
- 5: C1-C2-C4-C5 -109°; C6-C7-C8-C9 52°, 3.63